# Calculated geometry and vibrations (isolated molecules, Å, at the energy minimum)

## C=C[C@@](O)(C#N)CC(C)=O, C7H9NO2

19
C=C[C@@](O)(C#N)CC(C)=O
H -1.28 -0.75 0.21
C -0.47 3.00 0.88
H 1.88 0.58 -0.56
H -1.22 -2.32 -2.02
C -0.59 1.70 1.14
H 0.33 -3.20 -2.08
C -0.33 -2.60 -1.46
C 0.40 -1.38 -0.98
O 1.60 -1.25 -1.09
H -1.37 1.32 1.77
H 0.33 3.37 0.25
C 0.89 -0.14 1.70
H -0.89 0.30 -1.14
H -1.17 3.70 1.30
H -0.65 -3.18 -0.60
C -0.45 -0.30 -0.34
N 1.27 -0.79 2.58
C 0.34 0.66 0.57
O 1.38 1.29 -0.14

Frequencies (harmonic, cm-1): 43, 81, 93, 135, 154, 175, 219, 306, 315, 336, 407, 473, 489, 542, 574, 636, 652, 690, 763, 828, 876, 967, 983, 994, 1011, 1019, 1072, 1125, 1193, 1215, 1272, 1326, 1362, 1402, 1415, 1444, 1467, 1471, 1485, 1697, 1764, 2280, 3043, 3046, 3099, 3116, 3164, 3169, 3179, 3266, 3690
Zero-point energy: 4.062 eV
Entropy at 298.15 K (vibrations below 60 cm^-1 counted as 60): 427.0 J/(mol K)
Rotational constants (GHz): 2.046, 0.947, 0.833

## C=C[C@@](O)(C#N)C[C@@H]1CO1, C7H9NO2

19
C=C[C@@](O)(C#N)C[C@@H]1CO1
C -0.33 -0.16 -0.97
C 2.15 2.13 -0.04
C 1.83 0.88 -0.36
H 0.46 -1.76 0.67
H 1.57 2.71 0.67
H -0.72 0.80 -1.32
H -3.17 -1.62 0.61
O 1.17 -1.10 0.71
C -1.49 -1.08 -0.69
H -2.09 -1.28 -1.57
O -1.22 -2.27 0.07
C -2.14 -1.30 0.60
C 0.66 0.10 0.18
N -0.55 1.52 2.06
C -0.01 0.89 1.25
H -1.79 -0.78 1.48
H 3.01 2.61 -0.49
H 2.43 0.31 -1.06
H 0.25 -0.59 -1.79

Frequencies (harmonic, cm-1): 45, 80, 134, 163, 191, 224, 281, 340, 359, 390, 460, 504, 587, 637, 648, 695, 734, 783, 850, 912, 956, 966, 999, 1012, 1040, 1072, 1104, 1154, 1178, 1186, 1204, 1279, 1311, 1335, 1380, 1445, 1450, 1466, 1477, 1546, 1695, 2282, 3048, 3099, 3134, 3140, 3155, 3177, 3239, 3250, 3638
Zero-point energy: 4.119 eV
Entropy at 298.15 K (vibrations below 60 cm^-1 counted as 60): 408.4 J/(mol K)
Rotational constants (GHz): 2.339, 1.016, 0.876